Calculated positions (bohr), displacements from the relaxed shape (bohr), forces (hartree/bohr, ±0.00018) and work on the way back, half of force times distance (hartree), distorted molecules. Atoms in the order of the SMILES, hydrogens last

CC(=O)O/C=C/C=C\O

Positions:
C1 -2.657 -3.433 -5.173
C2 -3.196 -2.286 -2.654
O3 -4.865 -2.384 -1.567
O4 -0.886 -1.266 -1.936
C5 -1.020 -0.115 0.367
C6 1.172 0.907 1.353
C7 1.283 2.355 3.685
C8 3.208 3.312 4.783
O9 5.634 3.701 3.704
H10 -1.240 -4.875 -5.212
H11 -1.993 -1.926 -6.602
H12 -4.376 -4.336 -5.816
H13 -2.744 -0.257 1.478
H14 2.778 0.941 0.143
H15 -0.391 2.342 4.934
H16 3.223 4.376 6.708
H17 5.595 2.850 1.961

Displacements:
C1 -0.016 0.051 0.084
C2 -0.167 0.041 0.052
O3 0.087 -0.041 -0.062
O4 -0.038 -0.042 -0.041
C5 -0.115 -0.039 -0.079
C6 -0.012 -0.130 0.033
C7 0.011 0.075 -0.072
C8 -0.088 -0.129 0.043
O9 0.017 0.030 0.037
H10 -0.083 0.027 -0.062
H11 0.034 0.112 -0.020
H12 0.016 -0.002 0.076
H13 -0.055 -0.090 0.053
H14 -0.068 -0.040 0.019
H15 0.037 0.056 0.043
H16 -0.015 0.040 0.138
H17 -0.024 -0.009 -0.082

Forces:
C1 -0.0087 0.0210 -0.0454
C2 0.3092 -0.0103 -0.2090
O3 -0.3047 -0.0078 0.2003
O4 -0.0071 0.0150 0.0200
C5 0.0514 0.0171 0.0335
C6 -0.0426 0.0047 -0.0121
C7 -0.0774 -0.0480 -0.0060
C8 0.0972 0.0741 0.0494
O9 -0.0276 -0.0342 -0.0351
H10 0.0122 -0.0044 0.0104
H11 -0.0137 -0.0231 0.0237
H12 -0.0040 0.0029 -0.0063
H13 0.0015 0.0012 -0.0084
H14 0.0114 -0.0042 -0.0091
H15 0.0060 -0.0010 -0.0131
H16 -0.0060 -0.0262 -0.0389
H17 0.0032 0.0232 0.0460

Work:
C1 0.0013
C2 0.0315
O3 0.0193
O4 0.0006
C5 0.0046
C6 0.0002
C7 0.0020
C8 0.0080
O9 0.0014
H10 0.0009
H11 0.0018
H12 0.0003
H13 0.0003
H14 0.0004
H15 0.0002
H16 0.0032
H17 0.0020

Sum of the work: 0.0779 hartree. Energy above the relaxed shape: 0.0713 hartree

C=C(/C=C/c1ccccc1)c1ccncc1

Positions:
C1 -4.042 0.751 -4.825
C2 -2.890 0.248 -2.731
C3 -0.526 0.945 -2.283
C4 0.847 0.342 0.002
C5 3.866 1.378 0.289
C6 5.203 2.088 -1.632
C7 7.632 2.539 -0.645
C8 9.164 2.385 1.176
C9 7.123 1.014 2.980
C10 4.670 0.661 2.862
C11 -4.463 -1.390 -0.723
C12 -6.471 0.097 0.384
C13 -7.545 -1.234 2.126
N14 -7.341 -3.709 2.962
C15 -5.366 -4.990 2.254
C16 -3.377 -3.827 0.485
H17 -3.103 1.866 -5.973
H18 -5.975 0.143 -5.067
H19 0.697 1.789 -3.994
H20 0.069 -0.531 1.605
H21 4.111 2.689 -3.471
H22 8.633 3.540 -2.300
H23 10.821 2.798 1.637
H24 7.975 0.471 5.054
H25 3.619 -0.498 4.103
H26 -7.637 1.730 -0.026
H27 -9.484 -0.636 3.088
H28 -4.399 -6.469 3.055
H29 -1.741 -4.437 -0.226

Displacements:
C1 0.136 -0.011 -0.082
C2 0.088 0.112 -0.138
C3 -0.221 0.211 -0.024
C4 -0.147 -0.125 0.095
C5 0.207 0.286 -0.012
C6 0.044 -0.193 -0.105
C7 -0.047 -0.275 0.407
C8 0.399 0.211 -0.084
C9 -0.176 0.012 -0.115
C10 -0.101 0.188 0.243
C11 -0.079 -0.227 -0.177
C12 0.112 0.226 -0.078
C13 0.328 0.202 -0.215
N14 -0.204 -0.045 -0.298
C15 -0.338 -0.339 -0.026
C16 0.222 -0.337 0.073
H17 0.081 0.156 0.283
H18 0.175 -0.175 -0.042
H19 0.073 0.298 -0.074
H20 0.043 -0.245 0.057
H21 -0.241 -0.120 -0.143
H22 -0.172 -0.198 0.184
H23 0.091 0.204 0.014
H24 -0.143 -0.030 0.156
H25 -0.014 -0.061 0.052
H26 -0.368 0.051 0.170
H27 0.096 0.016 -0.060
H28 0.059 -0.002 0.026
H29 0.174 -0.041 0.080

Forces:
C1 -0.0721 -0.0319 0.0102
C2 -0.0890 -0.0832 0.0534
C3 0.1637 0.0114 0.0574
C4 0.0412 0.0723 -0.0902
C5 -0.1776 -0.0957 0.0688
C6 -0.0106 0.0223 -0.0100
C7 0.0492 0.1002 -0.2317
C8 -0.2164 -0.1135 0.1041
C9 0.1442 0.0075 0.1283
C10 0.0060 0.0229 -0.0912
C11 0.0743 0.0155 0.0037
C12 0.0403 -0.0257 -0.0447
C13 -0.1413 -0.0688 0.1094
N14 0.0146 0.0106 0.0044
C15 0.0875 0.0718 -0.0671
C16 -0.1733 0.1006 0.0089
H17 0.0348 0.0525 -0.0693
H18 0.0014 0.0030 -0.0097
H19 -0.0329 -0.0147 0.0423
H20 -0.0121 -0.0087 0.0160
H21 0.0446 -0.0127 0.0347
H22 -0.0037 -0.0074 0.0098
H23 0.1366 0.0350 0.0320
H24 -0.0152 0.0078 -0.0497
H25 -0.0114 -0.0003 0.0110
H26 0.0251 0.0095 -0.0177
H27 0.0451 0.0051 -0.0222
H28 -0.0126 -0.0518 0.0308
H29 0.0593 -0.0334 -0.0216

Work:
C1 0.0051
C2 0.0123
C3 0.0176
C4 0.0118
C5 0.0325
C6 0.0019
C7 0.0621
C8 0.0595
C9 0.0200
C10 0.0092
C11 0.0050
C12 -0.0011
C13 0.0419
N14 0.0024
C15 0.0261
C16 0.0359
H17 0.0043
H18 -0.0001
H19 0.0050
H20 -0.0013
H21 0.0071
H22 -0.0020
H23 -0.0100
H24 0.0029
H25 -0.0004
H26 0.0059
H27 -0.0029
H28 -0.0001
H29 -0.0050

Sum of the work: 0.3457 hartree. Energy above the relaxed shape: 0.3679 hartree

O=C1NC(=O)[C@H](Oc2ccccc2)[C@@H]1[C@H]1CO1

Positions:
O1 2.477 7.078 2.210
C2 0.861 5.289 2.075
N3 -1.256 5.171 3.706
C4 -2.582 3.165 3.309
O5 -4.505 2.488 4.631
C6 -1.736 1.722 0.911
O7 -1.797 -0.814 1.093
C8 -1.723 -2.425 -0.845
C9 -1.980 -5.056 -0.512
C10 -1.958 -6.395 -2.494
C11 -1.309 -5.627 -4.919
C12 -1.081 -3.233 -5.290
C13 -1.312 -1.302 -3.347
C14 0.922 2.934 0.658
C15 3.042 1.213 1.324
C16 5.397 1.955 2.584
O17 3.406 1.044 4.157
H18 -1.433 6.343 5.103
H19 -2.898 2.527 -0.573
H20 -2.445 -5.554 1.405
H21 -2.126 -8.661 -2.113
H22 -1.424 -6.920 -6.522
H23 -0.770 -2.491 -7.188
H24 -0.995 0.488 -3.701
H25 1.328 3.315 -1.350
H26 3.084 -0.707 0.410
H27 6.783 0.804 2.384
H28 5.708 4.007 2.664

Displacements:
O1 0.015 0.126 -0.033
C2 -0.074 0.025 -0.137
N3 -0.068 0.039 -0.010
C4 0.115 0.127 0.012
O5 -0.013 0.073 0.101
C6 -0.049 -0.063 0.015
O7 0.022 0.019 -0.121
C8 -0.041 -0.111 0.053
C9 0.036 -0.162 -0.032
C10 -0.065 0.165 0.000
C11 0.131 0.053 0.017
C12 0.025 -0.121 0.041
C13 -0.094 0.107 -0.025
C14 -0.063 0.026 0.099
C15 0.030 0.112 -0.117
C16 0.016 0.005 0.012
O17 0.038 0.088 0.052
H18 0.098 -0.041 -0.006
H19 0.031 0.134 0.072
H20 -0.070 -0.018 -0.019
H21 0.032 -0.103 0.046
H22 -0.081 0.065 -0.020
H23 -0.022 -0.087 0.026
H24 -0.058 -0.091 -0.019
H25 -0.049 -0.150 0.035
H26 0.095 0.009 -0.084
H27 -0.233 0.075 -0.051
H28 -0.023 0.061 -0.138

Forces:
O1 -0.0617 -0.0683 -0.0129
C2 0.0520 0.0841 0.0505
N3 0.0675 0.0273 -0.0462
C4 -0.1362 -0.1023 0.0479
O5 0.0690 0.0245 -0.0448
C6 0.0220 0.0489 0.0079
O7 -0.0125 -0.0279 0.0549
C8 0.0162 0.0621 -0.0799
C9 -0.0125 0.1088 0.1012
C10 0.0114 -0.1740 -0.0654
C11 -0.0270 -0.0799 0.0004
C12 0.0104 0.1368 -0.0208
C13 -0.0142 -0.1667 0.0444
C14 0.0156 -0.0219 -0.0641
C15 0.0075 -0.0368 0.0399
C16 -0.0990 0.0931 0.0021
O17 -0.0015 -0.0034 -0.0252
H18 -0.0091 0.0231 0.0281
H19 -0.0072 -0.0053 -0.0077
H20 0.0018 -0.0128 0.0005
H21 -0.0007 0.0570 -0.0146
H22 0.0065 0.0012 0.0093
H23 0.0013 -0.0036 0.0025
H24 0.0119 0.0863 -0.0146
H25 -0.0047 0.0071 0.0032
H26 -0.0070 0.0245 0.0089
H27 0.0946 -0.0706 -0.0103
H28 0.0055 -0.0113 0.0050

Work:
O1 0.0046
C2 0.0043
N3 0.0015
C4 0.0140
O5 0.0018
C6 0.0020
O7 0.0037
C8 0.0059
C9 0.0107
C10 0.0147
C11 0.0039
C12 0.0086
C13 0.0088
C14 0.0039
C15 0.0043
C16 0.0005
O17 0.0008
H18 0.0010
H19 0.0007
H20 0.0000
H21 0.0033
H22 0.0003
H23 -0.0002
H24 0.0041
H25 0.0004
H26 0.0006
H27 0.0134
H28 0.0008

Sum of the work: 0.1185 hartree. Energy above the relaxed shape: 0.1168 hartree

CC(C)(C)C(=S)C[N+](=O)[O-]

Positions:
C1 -2.453 0.244 1.688
C2 -0.444 1.162 -0.039
C3 -0.252 4.190 0.477
C4 -1.124 0.587 -2.780
C5 2.159 0.023 0.517
S6 4.968 1.505 0.727
C7 2.037 -2.708 1.352
N8 1.076 -4.397 -0.973
O9 2.767 -4.553 -2.808
O10 -0.892 -5.595 -0.678
H11 -2.043 0.721 3.833
H12 -4.374 1.416 1.345
H13 -2.795 -1.651 1.327
H14 1.194 5.027 -1.008
H15 -1.989 5.004 -0.125
H16 0.249 4.631 2.161
H17 0.577 1.412 -3.854
H18 -2.575 1.586 -3.095
H19 -1.370 -1.452 -3.048
H20 0.918 -3.345 2.909
H21 4.035 -3.465 1.992

Displacements:
C1 0.060 0.003 0.023
C2 -0.090 -0.081 -0.049
C3 -0.057 0.085 0.155
C4 -0.197 -0.083 0.007
C5 0.023 0.043 -0.209
S6 0.145 0.062 -0.167
C7 -0.065 0.098 -0.048
N8 -0.175 0.018 -0.195
O9 0.145 -0.103 -0.181
O10 -0.153 -0.027 -0.118
H11 0.082 0.158 0.169
H12 -0.133 0.162 0.158
H13 0.068 0.114 -0.041
H14 -0.044 0.110 -0.099
H15 0.031 0.076 0.035
H16 -0.020 0.011 -0.100
H17 -0.060 0.140 0.127
H18 0.036 -0.137 0.238
H19 -0.071 -0.130 0.090
H20 0.112 -0.144 -0.032
H21 0.032 -0.034 0.155

Forces:
C1 -0.0415 0.0619 0.0504
C2 0.0316 0.0581 0.0132
C3 0.0076 -0.0491 -0.1739
C4 0.1437 -0.0475 0.0216
C5 0.0147 0.0053 0.0305
S6 -0.0394 -0.0190 -0.0075
C7 0.0529 -0.0370 -0.0172
N8 0.0694 -0.0088 -0.0099
O9 -0.0729 0.0026 0.0571
O10 0.0236 0.0147 -0.0174
H11 -0.0043 -0.0175 -0.0426
H12 0.0439 -0.0287 0.0019
H13 -0.0133 -0.0386 0.0045
H14 -0.0239 -0.0164 0.0343
H15 -0.0192 0.0065 0.0033
H16 0.0322 0.0258 0.1136
H17 -0.0291 -0.0201 0.0039
H18 -0.1165 0.0692 -0.0352
H19 -0.0016 0.0113 -0.0074
H20 -0.0216 0.0122 0.0050
H21 -0.0364 0.0151 -0.0284

Work:
C1 0.0006
C2 0.0041
C3 0.0158
C4 0.0121
C5 0.0029
S6 0.0028
C7 0.0031
N8 0.0052
O9 0.0106
O10 0.0010
H11 0.0052
H12 0.0051
H13 0.0027
H14 0.0021
H15 0.0000
H16 0.0059
H17 0.0003
H18 0.0110
H19 0.0010
H20 0.0022
H21 0.0030

Sum of the work: 0.0966 hartree. Energy above the relaxed shape: 0.0965 hartree

N#CCC(=N)C1CCC1

Positions:
N1 -0.946 -3.530 5.901
C2 -0.897 -1.181 4.981
C3 -0.546 1.194 3.784
C4 -1.373 1.498 1.189
N5 -2.746 3.655 1.037
C6 -0.581 -0.544 -0.362
C7 -0.705 -0.189 -3.305
C8 1.691 -1.678 -3.618
C9 2.384 -1.046 -0.635
H10 1.494 1.648 4.279
H11 -1.903 2.643 5.044
H12 -3.407 3.477 -1.092
H13 -1.420 -1.991 0.107
H14 -0.324 2.181 -3.676
H15 -2.218 -0.829 -4.191
H16 3.361 -0.803 -4.867
H17 1.765 -3.459 -3.902
H18 3.328 0.973 -0.548
H19 3.353 -2.006 0.526

Displacements:
N1 0.111 -0.172 0.187
C2 -0.032 0.119 -0.022
C3 0.067 -0.083 -0.255
C4 0.094 -0.026 -0.121
N5 0.072 0.223 0.273
C6 -0.036 -0.078 0.109
C7 -0.039 -0.154 0.043
C8 -0.208 -0.263 -0.062
C9 0.032 -0.186 0.093
H10 0.118 -0.158 0.108
H11 -0.198 0.071 -0.155
H12 -0.194 0.033 0.030
H13 0.002 0.276 0.078
H14 0.136 0.217 0.129
H15 0.055 -0.024 0.178
H16 0.094 -0.117 0.035
H17 0.129 -0.031 -0.021
H18 -0.030 0.052 -0.076
H19 0.130 0.311 0.099

Forces:
N1 0.0019 0.2041 -0.0783
C2 -0.0063 -0.2358 0.0814
C3 -0.0015 0.0585 0.0935
C4 -0.0417 0.0880 0.0376
N5 0.0102 -0.0809 -0.1037
C6 0.0965 0.1280 -0.1076
C7 0.0697 0.0860 0.0453
C8 0.0917 0.1507 0.0344
C9 -0.0793 0.1314 -0.1110
H10 -0.0210 0.0030 -0.0146
H11 0.0414 -0.0329 -0.0307
H12 0.0184 0.0191 0.0654
H13 -0.0859 -0.1561 0.0502
H14 -0.0125 -0.0721 0.0044
H15 -0.0716 -0.0217 -0.0420
H16 -0.0427 -0.0175 0.0205
H17 -0.0137 -0.1252 -0.0213
H18 -0.0180 -0.0365 -0.0077
H19 0.0644 -0.0899 0.0842

Work:
N1 0.0248
C2 0.0148
C3 0.0144
C4 0.0054
N5 0.0228
C6 0.0126
C7 0.0070
C8 0.0304
C9 0.0187
H10 0.0023
H11 0.0029
H12 0.0005
H13 0.0197
H14 0.0084
H15 0.0054
H16 0.0006
H17 -0.0013
H18 0.0004
H19 0.0056

Sum of the work: 0.1954 hartree. Energy above the relaxed shape: 0.2049 hartree